Relaxed molecules: calculated positions (Å); atoms in the order of the SMILES, hydrogens last

CS(=O)(=O)[C@H](Br)Cc1ccc(F)cc1

Double bonds: S2=O3, S2=O4
Aromatic bonds: C8:C9, C8:C14, C9:C10, C10:C11, C11:C13, C13:C14

Angles: C1–S2–O3 108°, C1–S2–O4 109°, C1–S2–C5 105°, O3–S2–O4 120°, O3–S2–C5 105°, O4–S2–C5 109°, S2–C5–Br6 111°, S2–C5–C7 109°, Br6–C5–C7 112°, C5–C7–C8 112°, C7–C8–C9 121°, C7–C8–C14 120°, C9–C8–C14 119°, C8–C9–C10 121°, C9–C10–C11 118°, C10–C11–F12 119°, C10–C11–C13 122°, F12–C11–C13 119°, C11–C13–C14 118°, C8–C14–C13 121°

C5 [C@H]: H18, Br6, C7 anticlockwise seen from S2

atom x y z
C1 2.124 2.267 -2.622
S2 1.823 2.124 -0.890
O3 3.000 1.576 -0.278
O4 1.268 3.352 -0.412
C5 0.582 0.829 -0.735
Br6 -0.970 1.226 -1.819
C7 0.223 0.675 0.740
C8 -0.606 -0.554 0.990
C9 -1.990 -0.473 1.129
C10 -2.756 -1.615 1.335
C11 -2.113 -2.837 1.400
F12 -2.845 -3.945 1.603
C13 -0.742 -2.958 1.270
C14 0.006 -1.806 1.065
H15 1.249 2.678 -3.113
H16 2.969 2.947 -2.699
H17 2.389 1.291 -3.018
H18 1.021 -0.079 -1.142
H19 1.163 0.610 1.291
H20 -0.295 1.575 1.068
H21 -2.476 0.491 1.075
H22 -3.829 -1.567 1.448
H23 -0.279 -3.932 1.336
H24 1.082 -1.881 0.972

O=CC1=C[C@H](c2ccc(C(F)(F)F)cc2)C1

Double bonds: O1=C2, C3=C4
Aromatic bonds: C6:C7, C6:C15, C7:C8, C8:C9, C9:C14, C14:C15

Angles: O1–C2–C3 123°, C2–C3–C4 132°, C2–C3–C16 133°, C4–C3–C16 95°, C3–C4–C5 94°, C4–C5–C6 117°, C4–C5–C16 86°, C6–C5–C16 117°, C5–C6–C7 120°, C5–C6–C15 121°, C7–C6–C15 119°, C6–C7–C8 121°, C7–C8–C9 120°, C8–C9–C10 119°, C8–C9–C14 120°, C10–C9–C14 121°, C9–C10–F11 112°, C9–C10–F12 112°, C9–C10–F13 112°, F11–C10–F12 107°, F11–C10–F13 107°, F12–C10–F13 107°, C9–C14–C15 120°, C6–C15–C14 121°, C3–C16–C5 86°

C5 [C@H]: H19, C6, C16 anticlockwise seen from C4

atom x y z
O1 4.963 -1.564 -0.162
C2 3.904 -2.155 -0.131
C3 2.680 -1.579 0.419
C4 1.435 -2.068 0.569
C5 0.906 -0.814 1.239
C6 -0.210 -0.085 0.552
C7 -0.179 0.118 -0.830
C8 -1.193 0.813 -1.468
C9 -2.260 1.314 -0.725
C10 -3.371 2.024 -1.436
F11 -2.907 2.839 -2.390
F12 -4.113 2.763 -0.606
F13 -4.203 1.162 -2.040
C14 -2.309 1.119 0.648
C15 -1.284 0.421 1.279
C16 2.360 -0.240 1.042
H17 3.813 -3.182 -0.524
H18 0.964 -3.009 0.318
H19 0.661 -0.966 2.291
H20 0.650 -0.270 -1.408
H21 -1.160 0.968 -2.537
H22 -3.135 1.511 1.221
H23 -1.320 0.274 2.350
H24 2.410 0.611 0.366
H25 2.894 -0.008 1.962